# Electron affinities of radicals, computed (isolated molecules, 298.15 K, ±2 kJ/mol)

radical	anion	electron affinity (kJ/mol)
CC(CC[NH])C(F)(F)F	CC(CC[NH-])C(F)(F)F	110
CP(C)C1[C](CO)C(=O)NC1=O	CP(C)C1C(=O)NC(=O)[C-]1CO	232
N#C[CH]C(F)Cc1ccc(Cl)cc1	N#C[CH-]C(F)Cc1ccc(Cl)cc1	233
CS(=O)(=O)[C]1OC1C(F)F	CS(=O)(=O)[C-]1OC1C(F)F	253
CP(C)[C]1C(=O)NC(=O)C1CO	CP(C)[C-]1C(=O)NC(=O)C1CO	253
CP(C)C1C(=O)NC(=O)C1C[O]	CP(C)C1C(=O)NC(=O)C1C[O-]	265
[CH2]S(=O)(=O)C1OC1C(F)F	[CH2-]S(=O)(=O)C1OC1C(F)F	271
CP(C)C1C(=O)[N]C(=O)C1CO	CP(C)C1C(=O)[N-]C(=O)C1CO	405